**Calculated bond dissociation enthalpy by substituent (gas phase, 298.15 K, ±2 kJ/mol)**

| substituent | molecule | product | bond dissociation enthalpy (kJ/mol) |
| --- | --- | --- | --- |
| dimethylamino | CN(C)c1cccc(NC(=O)CC(N)=O)c1 | CN(C)c1c[c]cc(NC(=O)CC(N)=O)c1 + [H] | 470.1 |
| isopropyl | CC(C)c1cccc(NC(=O)CC(N)=O)c1 | CC(C)c1c[c]cc(NC(=O)CC(N)=O)c1 + [H] | 471.0 |
| amino | NC(=O)CC(=O)Nc1cccc(N)c1 | NC(=O)CC(=O)Nc1c[c]cc(N)c1 + [H] | 471.2 |
| acetamido | CC(=O)Nc1cccc(NC(=O)CC(N)=O)c1 | CC(=O)Nc1c[c]cc(NC(=O)CC(N)=O)c1 + [H] | 471.7 |
| carboxy | NC(=O)CC(=O)Nc1cccc(C(=O)O)c1 | NC(=O)CC(=O)Nc1c[c]cc(C(=O)O)c1 + [H] | 472.3 |
| trifluoromethyl | NC(=O)CC(=O)Nc1cccc(C(F)(F)F)c1 | NC(=O)CC(=O)Nc1c[c]cc(C(F)(F)F)c1 + [H] | 473.2 |
| cyano | N#Cc1cccc(NC(=O)CC(N)=O)c1 | N#Cc1c[c]cc(NC(=O)CC(N)=O)c1 + [H] | 473.6 |
| nitro | NC(=O)CC(=O)Nc1cccc([N+](=O)[O-])c1 | NC(=O)CC(=O)Nc1c[c]cc([N+](=O)[O-])c1 + [H] | 474.0 |

| substituent | molecule | product | bond dissociation enthalpy (kJ/mol) |
| --- | --- | --- | --- |
| cyano | N#CCOC(=O)CC(=O)OO | N#C[CH]OC(=O)CC(=O)OO + [H] | 382.7 |
| carboxy | O=C(O)COC(=O)CC(=O)OO | O=C(O)[CH]OC(=O)CC(=O)OO + [H] | 394.6 |
| methylthio | CSCOC(=O)CC(=O)OO | CS[CH]OC(=O)CC(=O)OO + [H] | 397.7 |
| methoxycarbonyl | COC(=O)COC(=O)CC(=O)OO | COC(=O)[CH]OC(=O)CC(=O)OO + [H] | 400.9 |
| mercapto | O=C(CC(=O)OCS)OO | O=C(CC(=O)O[CH]S)OO + [H] | 407.6 |
| methyl | CCOC(=O)CC(=O)OO | C[CH]OC(=O)CC(=O)OO + [H] | 412.4 |
| isopropyl | CC(C)COC(=O)CC(=O)OO | CC(C)[CH]OC(=O)CC(=O)OO + [H] | 415.0 |
| H | COC(=O)CC(=O)OO | [CH2]OC(=O)CC(=O)OO + [H] | 419.2 |

| substituent | molecule | product | bond dissociation enthalpy (kJ/mol) |
| --- | --- | --- | --- |
| amino | NC(=O)COC(=O)c1cccc(N)c1 | NC(=O)[CH]OC(=O)c1cccc(N)c1 + [H] | 386.4 |
| ethynyl | C#Cc1cccc(C(=O)OCC(N)=O)c1 | C#Cc1cccc(C(=O)O[CH]C(N)=O)c1 + [H] | 387.4 |
| mercapto | NC(=O)COC(=O)c1cccc(S)c1 | NC(=O)[CH]OC(=O)c1cccc(S)c1 + [H] | 388.0 |
| hydroxymethyl | NC(=O)COC(=O)c1cccc(CO)c1 | NC(=O)[CH]OC(=O)c1cccc(CO)c1 + [H] | 388.4 |
| acetyl | CC(=O)c1cccc(C(=O)OCC(N)=O)c1 | CC(=O)c1cccc(C(=O)O[CH]C(N)=O)c1 + [H] | 388.4 |
| acetoxy | CC(=O)Oc1cccc(C(=O)OCC(N)=O)c1 | CC(=O)Oc1cccc(C(=O)O[CH]C(N)=O)c1 + [H] | 388.7 |
| cyano | N#Cc1cccc(C(=O)OCC(N)=O)c1 | N#Cc1cccc(C(=O)O[CH]C(N)=O)c1 + [H] | 389.0 |
| cyclopropyl | NC(=O)COC(=O)c1cccc(C2CC2)c1 | NC(=O)[CH]OC(=O)c1cccc(C2CC2)c1 + [H] | 391.5 |